## Calculated binding of pairs of molecules (gas phase, best geometry found, against the relaxed molecules far apart, ±0.4 kJ/mol)

{"pair": "CCC=C=C[SiH3] with Clc1ccccc1", "interaction_energy_kj_per_mol": -19, "closest_contact": "H···H 2.63 Å"}